Acidities of CSCC(=O)Nc1cccc(C(N)=O)c1, computed (gas phase, 298.15 K, machine-learned potential, ±3 kJ/mol)

ion formed: atom | deprotonation enthalpy (kJ/mol)
CSCC(=O)[N-]c1cccc(C(N)=O)c1: N | 1421
CS[CH-]C(=O)Nc1cccc(C(N)=O)c1: C | 1460
CSCC(=O)Nc1cccc(C([NH-])=O)c1: N | 1468